## Computed conformers (gas phase, atoms numbered as in the SMILES, hydrogens last, from a machine-learned potential, ±0.4 kJ/mol)

### C#CCCCCCc1ccccc1

conformer  shape                                                                                        energy above the lowest (kJ/mol)
1          C2-C3-C4-C5 -63°; C3-C4-C5-C6 179°; C4-C5-C6-C7 180°; C5-C6-C7-C8 -64°; C6-C7-C8-C9 105°     0.00
2          C2-C3-C4-C5 64°; C3-C4-C5-C6 180°; C4-C5-C6-C7 -179°; C5-C6-C7-C8 179°; C6-C7-C8-C9 88°      0.64
3          C2-C3-C4-C5 -63°; C3-C4-C5-C6 -180°; C4-C5-C6-C7 179°; C5-C6-C7-C8 63°; C6-C7-C8-C9 -103°    0.66
4          C2-C3-C4-C5 -180°; C3-C4-C5-C6 -180°; C4-C5-C6-C7 -180°; C5-C6-C7-C8 -180°; C6-C7-C8-C9 89°  1.30
5          C2-C3-C4-C5 179°; C3-C4-C5-C6 176°; C4-C5-C6-C7 64°; C5-C6-C7-C8 59°; C6-C7-C8-C9 72°        1.33

### C#CCCCCF

conformer  shape                                                   energy above the lowest (kJ/mol)
1          C2-C3-C4-C5 63°; C3-C4-C5-C6 -180°; C4-C5-C6-F7 -61°    0.00
2          C2-C3-C4-C5 56°; C3-C4-C5-C6 58°; C4-C5-C6-F7 57°       0.47
3          C2-C3-C4-C5 -64°; C3-C4-C5-C6 179°; C4-C5-C6-F7 178°    3.13
4          C2-C3-C4-C5 -180°; C3-C4-C5-C6 180°; C4-C5-C6-F7 -179°  3.55
5          C2-C3-C4-C5 -174°; C3-C4-C5-C6 -63°; C4-C5-C6-F7 -57°   4.89